## Calculated heats of reaction (isolated molecules, 298.15 K, machine-learned potential, ±0.6 kcal/mol)

{"reaction": "S=CCC1CCC1 + methane (C) → C=S + ethylcyclobutane (CCC1CCC1)", "heat_of_reaction_kcal_per_mol": 8.5, "gibbs_energy_of_reaction_kcal_per_mol": 7.4}
{"reaction": "S=CCC1CCC1 + hydrogen ([H][H]) → CCC(C)CC=S", "heat_of_reaction_kcal_per_mol": -34.9, "gibbs_energy_of_reaction_kcal_per_mol": -27.7}
{"reaction": "C=CCC(C)CS + hydrogen chloride (Cl) → CC(Cl)CC(C)CS", "heat_of_reaction_kcal_per_mol": -17.3, "gibbs_energy_of_reaction_kcal_per_mol": -6.5}
{"reaction": "C=CCC(C)CS + bromine (BrBr) → CC(CS)CC(Br)CBr", "heat_of_reaction_kcal_per_mol": -28.5, "gibbs_energy_of_reaction_kcal_per_mol": -16.8}
{"reaction": "C=Cc1ccc(Cl)s1 + chlorine (ClCl) → C=Cc1sc(Cl)cc1Cl + hydrogen chloride (Cl)", "heat_of_reaction_kcal_per_mol": -27.7, "gibbs_energy_of_reaction_kcal_per_mol": -27.3}
{"reaction": "C=Cc1ccc(Cl)s1 + methane (C) → ethylene (C=C) + Cc1ccc(Cl)s1", "heat_of_reaction_kcal_per_mol": 7.9, "gibbs_energy_of_reaction_kcal_per_mol": 6.7}
{"reaction": "O=C1CC([N+](=O)[O-])CCN1S + chlorine (ClCl) → O=C1CC(Cl)([N+](=O)[O-])CCN1S + hydrogen chloride (Cl)", "heat_of_reaction_kcal_per_mol": -26.2, "gibbs_energy_of_reaction_kcal_per_mol": -25.2}
{"reaction": "C#CCP(COCS)c1nn[nH]n1 + hydrogen ([H][H]) → C=CCP(COCS)c1nn[nH]n1", "heat_of_reaction_kcal_per_mol": -40.4, "gibbs_energy_of_reaction_kcal_per_mol": -31.5}
{"reaction": "C#CCP(COCS)c1nn[nH]n1 + chlorine (ClCl) → C#CCP(COC(S)Cl)c1nn[nH]n1 + hydrogen chloride (Cl)", "heat_of_reaction_kcal_per_mol": -27.9, "gibbs_energy_of_reaction_kcal_per_mol": -27.1}